# Calculated conformers (isolated molecules, atoms numbered as in the SMILES, hydrogens last, ±0.4 kJ/mol)

## OC[N@]1C[C@@H]1C(F)(F)F

conformer: shape | energy above the lowest (kJ/mol)
- 1: H10-O1-C2-N3 -53°; O1-C2-N3-C4 -92°; C4-C5-C6-F7 -17° | 0.00
- 2: H10-O1-C2-N3 51°; O1-C2-N3-C4 163°; C4-C5-C6-F7 101° | 3.74
- 3: H10-O1-C2-N3 89°; O1-C2-N3-C4 25°; C4-C5-C6-F7 -117° | 4.57
- 4: H10-O1-C2-N3 169°; O1-C2-N3-C4 -91°; C4-C5-C6-F7 -135° | 14.00

## OC[N@]1C[C@H]1C(F)F

- 1: H9-O1-C2-N3 -56°; O1-C2-N3-C4 -87°; C4-C5-C6-F7 154° | 0.00
- 2: H9-O1-C2-N3 53°; O1-C2-N3-C4 152°; C4-C5-C6-F7 -87° | 1.06
- 3: H9-O1-C2-N3 -53°; O1-C2-N3-C4 -87°; C4-C5-C6-F7 16° | 4.46
- 4: H9-O1-C2-N3 50°; O1-C2-N3-C4 149°; C4-C5-C6-F7 142° | 6.96
- 5: H9-O1-C2-N3 -173°; O1-C2-N3-C4 36°; C4-C5-C6-F7 17° | 8.60

## OC[N@]1C[C@@H]1C(F)F

- 1: H9-O1-C2-N3 98°; O1-C2-N3-C4 35°; C4-C5-C6-F7 113° | 0.00
- 2: H9-O1-C2-N3 -91°; O1-C2-N3-C4 23°; C4-C5-C6-F7 98° | 1.21
- 3: H9-O1-C2-N3 -51°; O1-C2-N3-C4 -93°; C4-C5-C6-F7 97° | 3.73
- 4: H9-O1-C2-N3 -49°; O1-C2-N3-C4 -95°; C4-C5-C6-F7 -17° | 7.54
- 5: H9-O1-C2-N3 75°; O1-C2-N3-C4 11°; C4-C5-C6-F7 -136° | 9.42

## OC[N@]1C[C@H]1c1ccccc1

- 1: H12-O1-C2-N3 -53°; O1-C2-N3-C4 -87°; C4-C5-C6-C7 52° | 0.00
- 2: H12-O1-C2-N3 -173°; O1-C2-N3-C4 36°; C4-C5-C6-C7 -128° | 5.77
- 3: H12-O1-C2-N3 56°; O1-C2-N3-C4 157°; C4-C5-C6-C7 -61° | 6.63
- 4: H12-O1-C2-N3 175°; O1-C2-N3-C4 -86°; C4-C5-C6-C7 -127° | 13.83
- 5: H12-O1-C2-N3 180°; O1-C2-N3-C4 152°; C4-C5-C6-C7 -125° | 14.59

## OC[N@]1C[C@@H]1c1ccccc1

- 1: H12-O1-C2-N3 76°; O1-C2-N3-C4 20°; C4-C5-C6-C7 -145° | 0.00
- 2: H12-O1-C2-N3 50°; O1-C2-N3-C4 163°; C4-C5-C6-C7 38° | 0.55
- 3: H12-O1-C2-N3 -48°; O1-C2-N3-C4 -89°; C4-C5-C6-C7 -153° | 1.90
- 4: H12-O1-C2-N3 -74°; O1-C2-N3-C4 154°; C4-C5-C6-C7 -164° | 4.17
- 5: H12-O1-C2-N3 170°; O1-C2-N3-C4 -88°; C4-C5-C6-C7 -150° | 16.36

## S[C@H]1C[N@]1Br

- 1: H6-S1-C2-C3 -26° | 0.00
- 2: H6-S1-C2-C3 80° | 2.78